Bond dissociation enthalpies of CC(=N)OC[N+](=O)[O-], calculated (isolated molecules, 298.15 K, from a machine-learned potential, ±0.02 eV)

bond: radicals formed | bond dissociation enthalpy (eV)
N-H: CC(=[N])OC[N+](=O)[O-] + hydrogen atom, [H] | 4.363
C-H: CC(=N)O[CH][N+](=O)[O-] + hydrogen atom, [H] | 4.311
C-C: methyl radical, [CH3] + N=[C]OC[N+](=O)[O-] | 4.287
C-O: C[C]=N + [O]C[N+](=O)[O-] | 4.273
C-H: [CH2]C(=N)OC[N+](=O)[O-] + hydrogen atom, [H] | 4.179
C-O: CC(=N)[O] + [CH2][N+](=O)[O-] | 3.457
C-N: [CH2]OC(C)=N + O=[N+][O-] | 2.603